Reaction enthalpies from bond strengths (computed, isolated molecules, 298.15 K, bond dissociation enthalpies in kJ/mol, machine-learned potential, ±2 kJ/mol)

COCCN(C)C=O + chloromethane, CCl -> N,N-dimethylformamide, CN(C)C=O + COCCCl; broken N-C in COCCN(C)C=O 396.9, C-Cl in chloromethane, CCl 349.7; formed N-C in N,N-dimethylformamide, CN(C)C=O 386.9, C-Cl in COCCCl 354.7; ΔH 746.6 - 741.6 = 5.0 kJ/mol

CN(C)CC(=O)NCN + hydrogen peroxide, OO -> NCNC(=O)O + CN(C)CO; broken C-C in CN(C)CC(=O)NCN 340.8, O-O in hydrogen peroxide, OO 209.5; formed C-O in NCNC(=O)O 457.8, C-O in CN(C)CO 377.3; ΔH 550.3 - 835.1 = -284.8 kJ/mol

CCNCC=O + ammonia, N -> methylamine, CN + CNCC=O; broken C-C in CCNCC=O 344.0, N-H in ammonia, N 448.6; formed C-N in methylamine, CN 352.4, C-H in CNCC=O 385.9; ΔH 792.6 - 738.3 = 54.3 kJ/mol

N#CC(=C=O)CCF + hydrogen sulfide, S -> FCCS + N#CC=C=O; broken C-C in N#CC(=C=O)CCF 374.8, S-H in hydrogen sulfide, S 380.5; formed C-S in FCCS 315.5, C-H in N#CC=C=O 421.0; ΔH 755.3 - 736.5 = 18.8 kJ/mol